## Calculated conformers (isolated molecules, atoms numbered as in the SMILES, hydrogens last, from a machine-learned potential, ±0.4 kJ/mol)

### CC(=O)NCSC(=O)CC#N

conformer  shape                                                                                     ΔE (kJ/mol)
1          C1-C2-N4-C5 173°; C2-N4-C5-S6 -83°; N4-C5-S6-C7 -69°; C5-S6-C7-O8 4°; S6-C7-C9-C10 -152°  0.0
2          C1-C2-N4-C5 -176°; C2-N4-C5-S6 83°; N4-C5-S6-C7 68°; C5-S6-C7-O8 0°; S6-C7-C9-C10 -147°   1.2
3          C1-C2-N4-C5 175°; C2-N4-C5-S6 -83°; N4-C5-S6-C7 -69°; C5-S6-C7-O8 3°; S6-C7-C9-C10 95°    2.0
4          C1-C2-N4-C5 15°; C2-N4-C5-S6 77°; N4-C5-S6-C7 69°; C5-S6-C7-O8 2°; S6-C7-C9-C10 -162°     16.1
5          C1-C2-N4-C5 15°; C2-N4-C5-S6 77°; N4-C5-S6-C7 69°; C5-S6-C7-O8 -1°; S6-C7-C9-C10 -85°     16.4

### CC(=O)NCSC(=O)CC=O

conformer  shape                                                                                    ΔE (kJ/mol)
1          C1-C2-N4-C5 -173°; C2-N4-C5-S6 84°; N4-C5-S6-C7 69°; C5-S6-C7-O8 -2°; S6-C7-C9-C10 124°  0.0
2          C1-C2-N4-C5 -173°; C2-N4-C5-S6 85°; N4-C5-S6-C7 67°; C5-S6-C7-O8 3°; S6-C7-C9-C10 98°    2.0
3          C1-C2-N4-C5 -173°; C2-N4-C5-S6 84°; N4-C5-S6-C7 70°; C5-S6-C7-O8 -4°; S6-C7-C9-C10 157°  3.1
4          C1-C2-N4-C5 172°; C2-N4-C5-S6 -66°; N4-C5-S6-C7 108°; C5-S6-C7-O8 21°; S6-C7-C9-C10 93°  14.0

### CC(=O)NCSC(=O)CN(C)C

conformer  shape                                                                                    ΔE (kJ/mol)
1          C1-C2-N4-C5 172°; C2-N4-C5-S6 -84°; N4-C5-S6-C7 -68°; C5-S6-C7-O8 3°; S6-C7-C9-N10 -25°  0.0
2          C1-C2-N4-C5 -174°; C2-N4-C5-S6 85°; N4-C5-S6-C7 66°; C5-S6-C7-O8 -2°; S6-C7-C9-N10 109°  8.0
3          C1-C2-N4-C5 -171°; C2-N4-C5-S6 84°; N4-C5-S6-C7 70°; C5-S6-C7-O8 -6°; S6-C7-C9-N10 162°  9.9
4          C1-C2-N4-C5 -172°; C2-N4-C5-S6 87°; N4-C5-S6-C7 69°; C5-S6-C7-O8 -3°; S6-C7-C9-N10 176°  9.9

### CC(=O)NCSC(=O)C[S@@](C)=O

conformer  shape                                                                                      ΔE (kJ/mol)
1          C1-C2-N4-C5 162°; C2-N4-C5-S6 -73°; N4-C5-S6-C7 -66°; C5-S6-C7-O8 -9°; S6-C7-C9-S10 -104°  0.0
2          C1-C2-N4-C5 169°; C2-N4-C5-S6 -79°; N4-C5-S6-C7 -68°; C5-S6-C7-O8 -8°; S6-C7-C9-S10 -105°  2.9
3          C1-C2-N4-C5 176°; C2-N4-C5-S6 -87°; N4-C5-S6-C7 -66°; C5-S6-C7-O8 2°; S6-C7-C9-S10 116°    8.4

### CC(=O)NCSC(=O)C[N+](=O)[O-]

conformer  shape                                                                                     ΔE (kJ/mol)
1          C1-C2-N4-C5 172°; C2-N4-C5-S6 -82°; N4-C5-S6-C7 -70°; C5-S6-C7-O8 3°; S6-C7-C9-N10 -171°  0.0
2          C1-C2-N4-C5 -174°; C2-N4-C5-S6 83°; N4-C5-S6-C7 69°; C5-S6-C7-O8 -3°; S6-C7-C9-N10 167°   0.0
3          C1-C2-N4-C5 -171°; C2-N4-C5-S6 80°; N4-C5-S6-C7 70°; C5-S6-C7-O8 -4°; S6-C7-C9-N10 156°   0.1
4          C1-C2-N4-C5 -174°; C2-N4-C5-S6 81°; N4-C5-S6-C7 70°; C5-S6-C7-O8 -3°; S6-C7-C9-N10 172°   0.1

### CC(=O)NCSC(=O)Cc1ccc(Cl)cc1

conformer  shape                                                                                      ΔE (kJ/mol)
1          C1-C2-N4-C5 -170°; C2-N4-C5-S6 81°; N4-C5-S6-C7 66°; C5-S6-C7-O8 2°; S6-C7-C9-C10 96°      0.0
2          C1-C2-N4-C5 -171°; C2-N4-C5-S6 82°; N4-C5-S6-C7 66°; C5-S6-C7-O8 3°; S6-C7-C9-C10 99°      0.1
3          C1-C2-N4-C5 173°; C2-N4-C5-S6 -84°; N4-C5-S6-C7 -66°; C5-S6-C7-O8 -2°; S6-C7-C9-C10 -100°  0.2